**Electron affinities of radicals (computed, isolated molecules, 298.15 K, from a machine-learned potential, ±2 kJ/mol)**

{"radical": "C[C](C#N)CCBr", "anion": "C[C-](C#N)CCBr", "electron_affinity_kj_per_mol": 162.9}
{"radical": "CC(Br)C[CH]S(C)(=O)=O", "anion": "CC(Br)C[CH-]S(C)(=O)=O", "electron_affinity_kj_per_mol": 228.5}
{"radical": "[CH2]S(=O)(=O)CCC(C)Br", "anion": "[CH2-]S(=O)(=O)CCC(C)Br", "electron_affinity_kj_per_mol": 238.4}